Cactus cut from zinc oxide, Zn12O12, heated, 1.5 ps at each temperature, computed

| temperature (K) | bonds left from before heating | pieces | outcome |
| --- | --- | --- | --- |
| 300 | 100% | 1 | bends but holds |
| 700 | 100% | 1 | bends but holds |
| 1100 | 97% | 1 | bends but holds |
| 1600 | 84% | 1 | rearranges |
| 2200 | 71% | 1 | rearranges |

Relaxed (Å):
Zn -2.94 -1.44 4.23
Zn -4.70 0.44 5.21
O -4.25 -0.23 3.39
O -3.47 -0.89 5.94
Zn -3.44 0.18 1.86
Zn -2.12 -1.02 7.16
O -2.11 -0.02 0.72
O -0.56 -2.11 6.31
O 0.47 1.87 10.51
O -0.33 2.29 -1.04
O -1.45 -2.05 3.31
O -1.13 -0.72 8.69
Zn -0.94 -1.24 1.73
Zn 0.39 -1.64 7.81
Zn -0.48 0.82 0.00
Zn 0.02 -2.02 4.55
Zn 0.07 0.42 9.52
O 0.58 -0.49 0.92
O 1.65 -1.47 3.77
O 1.67 -0.65 8.74
Zn 2.00 -0.47 2.12
Zn 2.94 -0.23 7.57
O 3.90 -0.06 6.11
Zn 2.98 -0.64 4.70


Gate cut from calcium oxide, Ca14O14

Root-mean-square spreads of the atoms along three axes (Å): as cut 6.7 × 2.0 × 1.2, relaxed 3.8 × 1.6 × 1.2

Energy released: 22.2 eV, ±2%